Geometry and vibrations (computed, isolated molecules, Å, at the energy minimum)

C=C(C)/C=C\C=N/C(F)(F)F, C7H8F3N:

19
C=C(C)/C=C\C=N/C(F)(F)F C7H8F3N
C 0.0423 0.8025 0.5698
F -1.2991 3.4941 0.6298
N -1.9869 1.6601 -0.5579
H -0.8344 0.2152 -1.3209
C 0.9380 -0.1999 0.6461
H 2.7874 -1.0484 -1.3022
H -0.0408 -3.0403 -1.0354
H -1.0683 -1.8690 -0.0377
F -2.3462 1.9367 1.7015
C -0.1029 -2.1389 -0.4417
C 2.3569 -1.8159 -0.6585
H 1.7215 -0.1128 1.3923
C -0.9705 0.8831 -0.4769
H 0.1053 1.6105 1.2832
C 0.9909 -1.4112 -0.1832
H 2.3184 -2.7522 -1.2097
C -2.2469 2.5504 0.5114
H 3.0328 -1.9401 0.1890
F -3.3976 3.1760 0.3011

Frequencies (harmonic, cm-1): 33, 60, 77, 127, 151, 183, 236, 316, 338, 357, 404, 460, 514, 542, 583, 636, 665, 712, 779, 820, 836, 866, 938, 982, 992, 1015, 1031, 1069, 1121, 1189, 1207, 1262, 1277, 1283, 1398, 1416, 1449, 1464, 1489, 1503, 1644, 1676, 1693, 3035, 3098, 3136, 3143, 3148, 3153, 3214, 3242
Zero-point energy: 371 kJ/mol
Entropy at 298.15 K (vibrations below 60 cm^-1 counted as 60): 436.0 J/(mol K)
Rotational constants (GHz): 3.060, 0.468, 0.450

C=C(C)/C=C/C=N/C1CC1, C9H13N:

23
C=C(C)/C=C/C=N/C1CC1 C9H13N
C -2.2631 1.5538 -3.2697
H 0.0866 2.3424 -4.0322
N 0.7872 -0.7011 1.3968
H -0.4635 -1.6909 2.8319
H -1.2420 -0.7515 0.9688
C 1.6491 -2.3608 3.0328
H 1.0293 -1.0861 4.7474
H -2.1545 0.2511 -1.0138
H 1.3466 -3.2725 3.5239
H 2.1785 -0.2810 3.5741
C -0.2335 -0.4388 0.6745
C -1.1267 1.3213 -2.5942
C -1.1733 0.5825 -1.3394
C -0.1077 0.2933 -0.5705
H 0.8927 0.5992 -0.8471
C 0.2016 1.8073 -3.0929
H -2.2617 2.1030 -4.2005
C 1.4605 -1.0641 3.7587
C 0.5618 -1.4135 2.6033
H 2.4933 -2.4413 2.3665
H 0.8859 0.9733 -3.2517
H -3.2146 1.1985 -2.8983
H 0.6674 2.4759 -2.3684

Frequencies (harmonic, cm-1): 46, 78, 81, 126, 208, 210, 228, 268, 282, 390, 435, 459, 522, 535, 586, 710, 776, 831, 853, 870, 881, 913, 924, 980, 983, 1004, 1011, 1043, 1050, 1069, 1070, 1124, 1177, 1204, 1204, 1233, 1267, 1318, 1350, 1357, 1413, 1423, 1451, 1461, 1490, 1505, 1507, 1642, 1679, 1684, 3016, 3039, 3102, 3102, 3135, 3141, 3146, 3153, 3158, 3190, 3237, 3245, 3257
Zero-point energy: 519 kJ/mol
Entropy at 298.15 K (vibrations below 60 cm^-1 counted as 60): 427.5 J/(mol K)
Rotational constants (GHz): 5.411, 0.406, 0.390

C=C(C)/C=C/C=N\C1CC1, C9H13N:

23
C=C(C)/C=C/C=N\C1CC1 C9H13N
C 0.8350 0.1483 -1.7080
C -1.3206 -1.1197 1.7597
H 2.1438 0.7828 -3.9083
C -2.6364 -1.2986 2.4721
H -3.0480 -0.4374 2.9753
C -1.3979 -1.9264 3.0299
H 2.0569 2.0652 0.0032
C 0.1790 -0.1468 -0.5700
H -3.3476 -1.9463 1.9848
H -0.8594 -0.1431 1.8339
H 0.5799 2.7647 -0.6446
C 1.5887 2.4432 -0.9065
H 0.1606 0.5669 0.2411
C -0.5093 -1.4244 -0.4239
H 0.8381 -0.5863 -2.5077
N -1.1713 -1.8811 0.5719
H -1.2838 -2.9923 2.9130
H 2.7198 2.4581 -3.3766
H 2.1490 3.3111 -1.2455
H -0.9589 -1.4979 3.9176
C 2.1740 1.5533 -3.1503
C 1.5559 1.3866 -1.9704
H -0.4475 -2.0800 -1.2910

Frequencies (harmonic, cm-1): 40, 52, 84, 136, 196, 211, 214, 291, 308, 356, 442, 481, 537, 573, 655, 711, 773, 829, 852, 863, 864, 917, 920, 966, 967, 1002, 1003, 1040, 1051, 1069, 1072, 1117, 1138, 1187, 1205, 1226, 1279, 1330, 1351, 1394, 1414, 1431, 1452, 1461, 1490, 1504, 1505, 1635, 1672, 1679, 3036, 3098, 3101, 3134, 3140, 3142, 3148, 3153, 3158, 3204, 3240, 3245, 3257
Zero-point energy: 520 kJ/mol
Entropy at 298.15 K (vibrations below 60 cm^-1 counted as 60): 428.1 J/(mol K)
Rotational constants (GHz): 3.846, 0.481, 0.443

C=C(C)/C=C\C=N/N(C)C, C8H14N2:

24
C=C(C)/C=C\C=N/N(C)C C8H14N2
C 1.9202 -0.5068 3.4558
H -0.2307 1.0849 -2.9740
H 1.2157 -1.2451 3.8402
H -1.8812 -0.5265 -3.7833
C -0.5041 0.1666 0.7151
H 0.4196 -1.6602 -0.0582
H 2.3120 -0.0740 0.0265
C 1.6191 -0.1763 2.0215
H -1.4410 0.7010 0.6200
H -3.0586 -1.1896 -2.6327
H -0.0617 1.1020 2.5252
H 2.9290 -0.8975 3.5659
H -3.2041 0.4936 -3.1603
C -0.9143 1.3077 -2.1449
C 2.5164 -0.3688 1.0459
N -0.8417 -0.9479 -1.4396
C -0.2629 -0.8526 -0.2963
H 3.4848 -0.8001 1.2594
H 1.8238 0.3835 4.0795
C 0.2982 0.4137 1.7671
H -0.3370 1.6642 -1.2963
N -1.6992 0.1329 -1.7739
H -1.5998 2.0944 -2.4535
C -2.5023 -0.2993 -2.9090

Frequencies (harmonic, cm-1): 40, 66, 85, 134, 167, 185, 226, 247, 260, 340, 367, 381, 410, 428, 462, 588, 640, 699, 764, 818, 826, 854, 925, 951, 982, 1005, 1016, 1029, 1049, 1068, 1118, 1122, 1182, 1227, 1254, 1274, 1279, 1351, 1413, 1435, 1437, 1449, 1466, 1488, 1489, 1501, 1502, 1502, 1519, 1622, 1664, 1684, 2982, 2993, 3033, 3096, 3096, 3102, 3132, 3140, 3142, 3147, 3150, 3162, 3180, 3238
Zero-point energy: 548 kJ/mol
Entropy at 298.15 K (vibrations below 60 cm^-1 counted as 60): 440.4 J/(mol K)
Rotational constants (GHz): 3.789, 0.544, 0.540